Computed conformers (gas phase, atoms numbered as in the SMILES, hydrogens last, machine-learned potential, ±0.1 kcal/mol)

**O=Cc1nc(O)co1**

conformer  shape                                relative energy (kcal/mol)
1          O1-C2-C3-N4 180°; N4-C5-O6-H10 0°    0.00
2          O1-C2-C3-N4 0°; N4-C5-O6-H10 0°      1.40
3          O1-C2-C3-N4 180°; N4-C5-O6-H10 180°  2.87
4          O1-C2-C3-N4 0°; N4-C5-O6-H10 -179°   4.92

**O=Cc1ncco1**

conformer  shape              relative energy (kcal/mol)
1          O1-C2-C3-N4 -179°  0.00
2          O1-C2-C3-N4 0°     2.24

**O=[N+]([O-])c1nc(CO)co1**

conformer  shape                                                relative energy (kcal/mol)
1          O1-N2-C4-N5 -2°; N5-C6-C7-O8 60°; C6-C7-O8-H13 -57°  0.00
2          O1-N2-C4-N5 0°; N5-C6-C7-O8 180°; C6-C7-O8-H13 178°  0.09

**O=[N+]([O-])c1nc(Cc2ccccc2)co1**

conformer  shape                                                  relative energy (kcal/mol)
1          O1-N2-C4-N5 180°; N5-C6-C7-C8 180°; C6-C7-C8-C9 88°    0.00
2          O1-N2-C4-N5 2°; N5-C6-C7-C8 -70°; C6-C7-C8-C9 72°      0.91
3          O1-N2-C4-N5 -1°; N5-C6-C7-C8 75°; C6-C7-C8-C9 112°     0.92
4          O1-N2-C4-N5 178°; N5-C6-C7-C8 -68°; C6-C7-C8-C9 -101°  0.94

**OCc1coc(-c2ccccc2)n1**

conformer  shape                                                 relative energy (kcal/mol)
1          H14-O1-C2-C3 48°; O1-C2-C3-C4 122°; O5-C6-C7-C8 180°  0.00
2          H14-O1-C2-C3 68°; O1-C2-C3-C4 12°; O5-C6-C7-C8 -179°  0.88
3          H14-O1-C2-C3 177°; O1-C2-C3-C4 0°; O5-C6-C7-C8 0°     1.03

**OCc1coc(Cl)n1**

conformer  shape                                relative energy (kcal/mol)
1          H9-O1-C2-C3 -54°; O1-C2-C3-C4 -121°  0.00
2          H9-O1-C2-C3 -179°; O1-C2-C3-C4 0°    0.74